Bond dissociation enthalpy by substituent (calculated, isolated molecules, 298.15 K, machine-learned potential, ±0.6 kcal/mol)

substituent: molecule; product; bond dissociation enthalpy (kcal/mol)
dimethylamino: CN(C)COc1cccc(C(N)=O)c1; [CH2]N(C)C + NC(=O)c1cccc([O])c1; 64.1
carbamoyl: NC(=O)COc1cccc(C(N)=O)c1; [CH2]C(N)=O + NC(=O)c1cccc([O])c1; 64.4
chloro: NC(=O)c1cccc(OCCl)c1; NC(=O)c1cccc([O])c1 + [CH2]Cl; 66.3
phenyl: NC(=O)c1cccc(OCc2ccccc2)c1; NC(=O)c1cccc([O])c1 + [CH2]c1ccccc1; 55.6
acetyl: CC(=O)COc1cccc(C(N)=O)c1; [CH2]C(C)=O + NC(=O)c1cccc([O])c1; 60.5
trifluoromethyl: NC(=O)c1cccc(OCC(F)(F)F)c1; NC(=O)c1cccc([O])c1 + [CH2]C(F)(F)F; 66.6
cyano: N#CCOc1cccc(C(N)=O)c1; [CH2]C#N + NC(=O)c1cccc([O])c1; 55.5
isopropyl: CC(C)COc1cccc(C(N)=O)c1; [CH2]C(C)C + NC(=O)c1cccc([O])c1; 69.3
vinyl: C=CCOc1cccc(C(N)=O)c1; [CH2]C=C + NC(=O)c1cccc([O])c1; 52.8
hydroxy: NC(=O)c1cccc(OCO)c1; NC(=O)c1cccc([O])c1 + [CH2]O; 70.5
amino: NCOc1cccc(C(N)=O)c1; [CH2]N + NC(=O)c1cccc([O])c1; 66.4
hydroxymethyl: NC(=O)c1cccc(OCCO)c1; NC(=O)c1cccc([O])c1 + [CH2]CO; 69.5